## Deprotonation enthalpies (computed, gas phase, 298.15 K, ±0.02 eV)

### NC(=O)ONC1Cc2cnc(CCc3cnsn3)cc2N1

| ion formed | atom | deprotonation enthalpy (eV) |
| --- | --- | --- |
| NC(=O)ONC1Cc2cnc(CCc3cnsn3)cc2[N-]1 | N | 14.778 |
| [NH-]C(=O)ONC1Cc2cnc(CCc3cnsn3)cc2N1 | N | 14.896 |
| NC(=O)O[N-]C1Cc2cnc(CCc3cnsn3)cc2N1 | N | 15.169 |

### CP(C)C1CCCCC1NN

| ion formed | atom | deprotonation enthalpy (eV) |
| --- | --- | --- |
| CP(C)C1CCCCC1[N-]N | N | 16.632 |
| CP(C)C1CCCCC1N[NH-] | N | 16.778 |

### COC(=O)c1cncc(CN)c1

| ion formed | atom | deprotonation enthalpy (eV) |
| --- | --- | --- |
| COC(=O)c1cncc(C[NH-])c1 | N | 16.579 |

### CSCNC(=O)c1cccc(SC)c1

| ion formed | atom | deprotonation enthalpy (eV) |
| --- | --- | --- |
| CSC[N-]C(=O)c1cccc(SC)c1 | N | 14.963 |

### O=CCP

| ion formed | atom | deprotonation enthalpy (eV) |
| --- | --- | --- |
| O=C[CH-]P | C | 15.305 |

### C=C(C)CC(C)OC(=O)CBr

| ion formed | atom | deprotonation enthalpy (eV) |
| --- | --- | --- |
| C=C(C)CC(C)OC(=O)[CH-]Br | C | 15.523 |